## Tautomeric equilibria, computed (isolated molecules, 298.15 K, from a machine-learned potential, ±0.3 kcal/mol)

tautomer A: tautomer B, ΔH (A to B) (kcal/mol), ΔG (A to B) (kcal/mol)
C=C(O)NC1C=C1: CC(=O)NC1C=C1, -23.5, -24.3
CC(O)=NC1C=C1: CC(=O)NC1C=C1, -11.5, -11.9
Fc1cn[nH]c(=S)c1: Fc1cnnc(S)c1, 4.5, 4.1